Conformers (calculated, gas phase, atoms numbered as in the SMILES, hydrogens last, ±0.4 kJ/mol):

NC(=O)c1cnc2ccccc2c1:

conformer: shape | relative energy (kJ/mol)
1: H14-N1-C2-O3 9°; N1-C2-C4-C5 -16° | 0.0
2: H14-N1-C2-O3 -9°; N1-C2-C4-C5 -161° | 1.8

NC(=O)c1cnc2ccncc2c1COc1ccccn1:

1: H22-N1-C2-O3 1°; N1-C2-C4-C5 -132°; C12-C13-C14-O15 53°; C13-C14-O15-C16 69°; C14-O15-C16-C17 -172°; hydrogen bond N1-H···N21 1.94 Å | 0.0
2: H22-N1-C2-O3 10°; N1-C2-C4-C5 -43°; C12-C13-C14-O15 57°; C13-C14-O15-C16 74°; C14-O15-C16-C17 -179° | 9.5
3: H22-N1-C2-O3 171°; N1-C2-C4-C5 141°; C12-C13-C14-O15 -89°; C13-C14-O15-C16 174°; C14-O15-C16-C17 -178° | 10.9

NC(=O)c1cncc(/C=N/c2cn[nH]n2)n1:

1: H17-N1-C2-O3 -179°; N1-C2-C4-C5 179°; C7-C8-C9-N10 1°; C9-N10-C11-C12 -178° | 0.0
2: H17-N1-C2-O3 0°; N1-C2-C4-C5 -180°; C7-C8-C9-N10 -180°; C9-N10-C11-C12 -180° | 10.7